## Deprotonation enthalpies, computed (gas phase, 298.15 K, machine-learned potential, ±2 kJ/mol)

### CSCOC(=O)CS(C)(=O)=O

ion formed: atom, deprotonation enthalpy (kJ/mol)
CSCOC(=O)[CH-]S(C)(=O)=O: C, 1415.7
[CH2-]S(=O)(=O)CC(=O)OCSC: C, 1500.4

### NC1CN(CO)CCO1

NC1CN(C[O-])CCO1: O, 1534.0
[NH-]C1CN(CO)CCO1: N, 1602.0

### CC(=O)ON=CS(C)(=O)=O

[CH2-]S(=O)(=O)C=NOC(C)=O: C, 1470.7
[CH2-]C(=O)ON=CS(C)(=O)=O: C, 1473.8

### OCN1C=CC=CC1

[O-]CN1C=CC=CC1: O, 1516.8

### CC(=O)c1cc(F)nc(C(N)=O)c1

[CH2-]C(=O)c1cc(F)nc(C(N)=O)c1: C, 1457.8
CC(=O)c1cc(F)nc(C([NH-])=O)c1: N, 1477.5

### CC(C)OC(=O)CCc1ccccc1

CC(C)OC(=O)[CH-]Cc1ccccc1: C, 1532.7